Computed heats of reaction (gas phase, 298.15 K, machine-learned potential, ±4 kJ/mol)

reaction	type	reaction enthalpy (kJ/mol)	ΔG (kJ/mol)	log10 K
CC(=O)CNc1cccc(F)c1 + chlorine, ClCl = CC(=O)CNc1cc(F)ccc1Cl + hydrogen chloride, Cl	chlorination of the aromatic ring	-123.5	-121.7	21.3
CC(=O)CNc1cccc(F)c1 + hydrogen cyanide, C#N = CC(O)(C#N)CNc1cccc(F)c1	addition of hydrogen cyanide to the carbonyl group	-44.7	6.3	-1.1
CC(=O)CNc1cccc(F)c1 + chlorine, ClCl = O=C(CCl)CNc1cccc(F)c1 + hydrogen chloride, Cl	chlorination of a saturated carbon	-101.5	-97.8	17.1
CC(=O)CNc1cccc(F)c1 + nitric acid, O[N+](=O)[O-] = CC(=O)CNc1cccc(F)c1[N+](=O)[O-] + water, O	nitration of the aromatic ring with nitric acid	-98.3	-91.9	16.1
CC(=O)CNc1cccc(N(C)C)c1 + hydrogen cyanide, C#N = CN(C)c1cccc(NCC(C)(O)C#N)c1	addition of hydrogen cyanide to the carbonyl group	-48.3	2.7	-0.5
CC(=O)CNc1cccc(N(C)C)c1 + methane, C = acetaldehyde, CC=O + CCNc1cccc(N(C)C)c1	exchange of groups with methane	42.8	34.0	-6.0
CC(=O)CNc1cccc(N(C)C)c1 + chlorine, ClCl = CC(=O)CNc1ccc(Cl)c(N(C)C)c1 + hydrogen chloride, Cl	chlorination of the aromatic ring	-114.7	-109.6	19.2
CC(=O)CNc1cccc(N(C)C)c1 + methylamine, CN = CN=C(C)CNc1cccc(N(C)C)c1 + water, O	imine formation with methylamine	-3.4	2.2	-0.4
CC(=O)CNc1cccc(N)c1 + chlorine, ClCl = Nc1cccc(NCC(=O)CCl)c1 + hydrogen chloride, Cl	chlorination of a saturated carbon	-104.2	-98.4	17.2
CC(=O)CNc1cccc(N)c1 + methylamine, CN = CN=C(C)CNc1cccc(N)c1 + water, O	imine formation with methylamine	1.6	6.9	-1.2
CC(=O)CNc1cccc(N)c1 + methanol, CO = COC(C)(O)CNc1cccc(N)c1	addition of methanol to the carbonyl group	-37.1	21.8	-3.8
CC(=O)CNc1cccc(N)c1 + nitric acid, O[N+](=O)[O-] = CC(=O)CNc1ccc([N+](=O)[O-])c(N)c1 + water, O	nitration of the aromatic ring with nitric acid	-145.6	-139.2	24.4
CC(=O)CNc1cccc(NC(C)=O)c1 + chlorine, ClCl = CC(=O)CNc1cc(Cl)cc(NC(C)=O)c1 + hydrogen chloride, Cl	chlorination of the aromatic ring	-124.1	-121.9	21.3
CC(=O)CNc1cccc(NC(C)=O)c1 + chlorine, ClCl = CC(=O)Nc1cccc(NC(Cl)C(C)=O)c1 + hydrogen chloride, Cl	chlorination of a saturated carbon	-129.6	-126.9	22.2
CC(=O)CNc1cccc(NC(C)=O)c1 + methanol, CO = COC(C)(O)CNc1cccc(NC(C)=O)c1	addition of methanol to the carbonyl group	-40.3	18.4	-3.2
CC(=O)CNc1cccc(OC(C)=O)c1 + nitric acid, O[N+](=O)[O-] = CC(=O)CNc1cc(OC(C)=O)cc([N+](=O)[O-])c1 + water, O	nitration of the aromatic ring with nitric acid	-127.3	-121.6	21.3
CC(=O)CNc1cccc(OC(C)=O)c1 + hydroxylamine, NO = CC(=O)Oc1cccc(NCC(C)=NO)c1 + water, O	oxime formation	-40.5	-33.3	5.8
CC(=O)CNc1cccc(OC(C)=O)c1 + methanol, CO = COC(C)(O)CNc1cccc(OC(C)=O)c1	addition of methanol to the carbonyl group	-41.1	17.9	-3.1
CC(=O)CNc1cccc(OC(C)=O)c1 + chlorine, ClCl = CC(=O)Oc1cccc(NCC(=O)CCl)c1 + hydrogen chloride, Cl	chlorination of a saturated carbon	-100.7	-96.5	16.9
CC(=O)CNc1cccc(S(C)(=O)=O)c1 + nitric acid, O[N+](=O)[O-] = CC(=O)CNc1ccc([N+](=O)[O-])c(S(C)(=O)=O)c1 + water, O	nitration of the aromatic ring with nitric acid	-101.7	-94.8	16.6
CC(=O)CNc1cccc(S(C)(=O)=O)c1 + methylamine, CN = CN=C(C)CNc1cccc(S(C)(=O)=O)c1 + water, O	imine formation with methylamine	-4.6	0.7	-0.1
CC(=O)CNc1cccc(S(C)(=O)=O)c1 + nitric acid, O[N+](=O)[O-] = CC(=O)CNc1cc([N+](=O)[O-])cc(S(C)(=O)=O)c1 + water, O	nitration of the aromatic ring with nitric acid	-120.6	-114.8	20.1
CC(=O)CNc1cccc(S(C)(=O)=O)c1 + methane, C = acetone, CC(C)=O + CNc1cccc(S(C)(=O)=O)c1	exchange of groups with methane	21.2	10.9	-1.9
CC(=O)CNc1cccc([N+](=O)[O-])c1 + nitric acid, O[N+](=O)[O-] = CC(=O)CNc1cc([N+](=O)[O-])ccc1[N+](=O)[O-] + water, O	nitration of the aromatic ring with nitric acid	-119.6	-113.1	19.8
CC(=O)CNc1cccc([N+](=O)[O-])c1 + methanol, CO = COC(C)(O)CNc1cccc([N+](=O)[O-])c1	addition of methanol to the carbonyl group	-35.5	23.2	-4.1
CC(=O)CNc1cccc([N+](=O)[O-])c1 + 3 hydrogen, [H][H] = CC(=O)CNc1cccc(N)c1 + 2 water, O	reduction of the nitro group with hydrogen	-452.7	-439.1	76.9
CC(=O)CNc1cccc([N+](=O)[O-])c1 + nitric acid, O[N+](=O)[O-] = CC(=O)CNc1cccc([N+](=O)[O-])c1[N+](=O)[O-] + water, O	nitration of the aromatic ring with nitric acid	-80.0	-72.6	12.7
CC(=O)CNc1ccccc1 + hydroxylamine, NO = CC(CNc1ccccc1)=NO + water, O	oxime formation	-38.5	-28.5	5.0
CC(=O)CNc1ccccc1 + nitric acid, O[N+](=O)[O-] = CC(=O)CNc1cccc([N+](=O)[O-])c1 + water, O	nitration of the aromatic ring with nitric acid	-133.3	-127.4	22.3
CC(=O)CNc1ccccc1 + methane, C = acetone, CC(C)=O + CNc1ccccc1	exchange of groups with methane	20.3	10.9	-1.9
CC(=O)CNc1ccccc1 + methanol, CO = COC(C)(O)CNc1ccccc1	addition of methanol to the carbonyl group	-36.7	21.6	-3.8
CC(=O)NCNc1cccc(-c2ccccc2)c1 + chlorine, ClCl = O=C(CCl)NCNc1cccc(-c2ccccc2)c1 + hydrogen chloride, Cl	chlorination of a saturated carbon	-116.1	-109.2	19.1
CC(=O)NCNc1cccc(-c2ccccc2)c1 + water, O = acetic acid, CC(=O)O + NCNc1cccc(-c2ccccc2)c1	hydrolysis of the C(=O)-N bond	20.9	13.7	-2.4
CC(=O)NCNc1cccc(-c2ccccc2)c1 + nitric acid, O[N+](=O)[O-] = CC(=O)NCNc1ccc([N+](=O)[O-])c(-c2ccccc2)c1 + water, O	nitration of the aromatic ring with nitric acid	-118.8	-112.2	19.7
CC(=O)NCNc1cccc(C#N)c1 + methane, C = hydrogen cyanide, C#N + CC(=O)NCNc1cccc(C)c1	exchange of groups with methane	38.2	33.6	-5.9
CC(=O)NCNc1cccc(C#N)c1 + chlorine, ClCl = N#Cc1cccc(NCNC(=O)CCl)c1 + hydrogen chloride, Cl	chlorination of a saturated carbon	-112.8	-106.2	18.6
CC(=O)NCNc1cccc(C#N)c1 + chlorine, ClCl = CC(=O)NCNc1cc(Cl)cc(C#N)c1 + hydrogen chloride, Cl	chlorination of the aromatic ring	-121.1	-118.3	20.7
CC(=O)NCNc1cccc(C#N)c1 + chlorine, ClCl = CC(=O)NCNc1cccc(C#N)c1Cl + hydrogen chloride, Cl	chlorination of the aromatic ring	-117.8	-114.4	20.0
CC(=O)NCNc1cccc(C(=O)O)c1 + nitric acid, O[N+](=O)[O-] = CC(=O)NCNc1cc(C(=O)O)cc([N+](=O)[O-])c1 + water, O	nitration of the aromatic ring with nitric acid	-125.8	-119.1	20.9
CC(=O)NCNc1cccc(C(=O)O)c1 + nitric acid, O[N+](=O)[O-] = CC(=O)NCNc1cc(C(=O)O)ccc1[N+](=O)[O-] + water, O	nitration of the aromatic ring with nitric acid	-122.8	-115.9	20.3
CC(=O)NCNc1cccc(C(=O)O)c1 + chlorine, ClCl = CC(=O)NC(Cl)Nc1cccc(C(=O)O)c1 + hydrogen chloride, Cl	chlorination of a saturated carbon	-125.0	-122.4	21.4
CC(=O)NCNc1cccc(C(=O)O)c1 + methanol, CO = COC(=O)c1cccc(NCNC(C)=O)c1 + water, O	esterification with methanol	-20.3	-14.8	2.6
CC(=O)NCNc1cccc(C(C)(C)C)c1 + methane, C = CC(=O)NCNc1cccc(C)c1 + isobutane, CC(C)C	exchange of groups with methane	12.8	-0.4	0.1
CC(=O)NCNc1cccc(C(C)(C)C)c1 + methane, C = ethane, CC + CC(C)(C)c1cccc(NCNC=O)c1	exchange of groups with methane	38.5	37.0	-6.5
CC(=O)NCNc1cccc(C(C)(C)C)c1 + chlorine, ClCl = CC(=O)NC(Cl)Nc1cccc(C(C)(C)C)c1 + hydrogen chloride, Cl	chlorination of a saturated carbon	-125.9	-123.6	21.6
CC(=O)NCNc1cccc(C(C)(C)C)c1 + nitric acid, O[N+](=O)[O-] = CC(=O)NCNc1cc(C(C)(C)C)ccc1[N+](=O)[O-] + water, O	nitration of the aromatic ring with nitric acid	-139.7	-131.7	23.1